Distorted molecules: calculated forces (kcal/mol/Å, ±0.2) and positions (Å); atoms in the order of the SMILES, hydrogens last

C=C/C=C/C=C/N(C)C

Energy above the relaxed shape: 12.1 kcal/mol

atom Fx Fy Fz x y z
C1 9.3 26.2 17.8 -2.113 -2.921 -3.320
C2 -17.4 -35.5 -10.0 -1.433 -1.792 -2.935
C3 -2.8 -10.2 -11.9 -1.159 -1.469 -1.554
C4 12.9 26.8 -9.4 -0.454 -0.395 -1.198
C5 8.1 6.0 3.3 -0.173 -0.007 0.158
C6 -14.3 -32.8 24.7 0.528 1.128 0.416
N7 27.5 12.4 39.2 0.807 1.604 1.670
C8 -78.3 -67.4 -115.4 0.556 0.809 2.881
C9 24.8 3.7 23.4 2.063 2.316 1.812
H10 7.3 7.5 -5.2 -2.543 -3.618 -2.593
H11 0.1 -1.7 -6.4 -2.310 -3.116 -4.356
H12 -1.5 -2.9 5.3 -1.062 -1.115 -3.705
H13 -4.8 -2.1 1.0 -1.502 -2.148 -0.787
H14 -9.6 -12.3 17.1 -0.050 0.267 -2.006
H15 2.0 5.9 -10.0 -0.511 -0.645 0.983
H16 5.2 10.4 -15.9 0.907 1.735 -0.365
H17 8.7 0.4 1.8 1.082 -0.146 2.871
H18 21.1 56.1 77.2 0.672 1.308 3.728
H19 32.0 6.7 6.3 -0.553 0.524 2.824
H20 0.2 7.8 -6.4 2.224 2.950 0.957
H21 -27.3 8.5 -3.2 2.994 1.660 1.902
H22 -3.3 -13.5 -23.2 2.056 2.952 2.743

O=C1OC[C@H](B(O)O)[C@@H]1CF

Energy above the relaxed shape: 5.6 kcal/mol

atom Fx Fy Fz x y z
O1 18.5 -23.0 5.9 2.187 -2.238 0.858
C2 -19.6 5.6 -20.8 1.605 -1.211 0.768
O3 11.8 3.0 25.8 1.625 -0.254 1.684
C4 -1.9 -8.4 -16.5 0.692 0.783 1.396
C5 -41.7 -35.2 9.4 0.494 0.709 -0.115
B6 -27.5 11.8 -6.1 -0.893 1.258 -0.608
O7 0.3 6.3 -2.9 -1.971 1.220 0.243
O8 22.3 -5.8 -3.9 -1.129 1.824 -1.837
C9 -5.6 21.8 50.1 0.669 -0.827 -0.380
C10 -20.0 16.4 -33.6 -0.570 -1.660 -0.229
F11 5.7 -0.6 9.3 -1.413 -1.352 -1.331
H12 -0.4 2.1 3.1 -0.235 0.583 1.925
H13 0.8 9.7 4.7 1.140 1.703 1.718
H14 34.2 22.5 -19.2 1.285 1.176 -0.601
H15 15.7 -9.0 2.6 -2.772 1.628 -0.130
H16 -13.8 2.5 7.7 -0.350 1.780 -2.415
H17 15.0 -5.5 -33.2 1.136 -1.063 -1.283
H18 -4.6 5.4 15.1 -1.150 -1.450 0.645
H19 10.8 -19.8 2.4 -0.391 -2.703 -0.310

O=C(O)N(CO)OC(F)(F)F

Energy above the relaxed shape: 3.4 kcal/mol

atom Fx Fy Fz x y z
O1 -0.3 -0.1 -1.3 -1.483 1.308 -1.346
C2 0.4 0.2 1.6 -0.889 1.092 -0.319
O3 0.0 -0.2 -0.2 -1.013 1.795 0.804
N4 0.5 -0.7 2.5 0.058 0.082 -0.225
C5 -13.8 -34.2 73.0 -0.072 -0.990 -1.207
O6 -2.2 -1.0 0.7 -1.310 -1.629 -1.187
O7 0.1 0.5 -0.2 0.221 -0.406 1.088
C8 -0.1 -0.2 -0.7 1.499 -0.161 1.509
F9 0.1 0.2 0.1 1.794 1.127 1.523
F10 0.0 -0.1 0.5 1.579 -0.643 2.731
F11 -0.1 0.1 0.1 2.398 -0.772 0.742
H12 -0.1 0.1 0.0 -1.660 2.484 0.612
H13 16.0 36.0 -77.0 0.121 -0.567 -2.093
H14 -0.7 -0.1 1.0 0.688 -1.724 -0.963
H15 0.2 -0.4 -0.1 -1.946 -1.032 -1.593

FC(F)(F)/C(=C\Cl)C1CC1

Energy above the relaxed shape: 34.5 kcal/mol

atom Fx Fy Fz x y z
F1 18.6 -103.7 56.9 -0.540 -2.155 -0.939
C2 11.3 72.5 -49.3 -0.778 -1.047 -1.442
F3 -14.4 25.8 17.8 -0.450 -1.238 -2.772
F4 -36.4 -0.6 -15.7 -2.055 -0.783 -1.298
C5 -9.8 -131.1 -16.9 -0.030 0.073 -0.725
C6 -46.1 110.2 -82.5 0.047 1.196 -1.260
Cl7 21.7 -22.3 21.5 -0.953 1.840 -2.638
C8 55.5 30.0 18.3 0.625 -0.401 0.462
C9 3.2 -62.5 102.8 -0.164 -0.399 1.680
C10 44.4 -0.3 3.3 0.882 0.637 1.593
H11 34.7 44.1 26.4 0.458 2.022 -0.834
H12 -18.5 0.6 5.5 1.478 -1.076 0.299
H13 -20.6 41.1 -56.8 0.081 -1.213 2.548
H14 0.5 -1.5 -3.9 -1.199 -0.092 1.662
H15 -8.0 3.8 -10.2 0.629 1.675 1.505
H16 -36.0 -6.3 -17.3 1.862 0.540 2.161